**Enthalpies of isomers, computed (isolated molecules, 298.15 K)**

**C14H18N3O4PS2 (±0.015 eV)**

isomer: ΔH relative to the lowest isomer listed (eV)
- Cc1nnccc1NS(=O)(=O)[C@@H]([P@@](C)c1ccccc1)S(C)(=O)=O: 0.000
- Cc1nnccc1NS(=O)(=O)[C@@H]([P@](C)c1ccccc1)S(C)(=O)=O: 0.014

**C7H13Cl (±0.008 eV)**

- CC[C@@H]1CC[C@@H](Cl)C1: 0.000
- CC[C@@H]1CC[C@H](Cl)C1: 0.028

**C7H7NO2 (±0.009 eV)**

- C=C/C=C(\CC#N)C(=O)O: 0.000
- C=C/C=C(/CC#N)C(=O)O: 0.032

**C8H8OS (±0.009 eV)**

- S[C@@H]1O[C@@H]1c1ccccc1: 0.000
- S[C@@H]1O[C@H]1c1ccccc1: 0.007

**C6H12N2O4S (±0.01 eV)**

- C[S@@](=O)[C@H](N)C(=O)NCCC(=O)O: 0.000
- C[S@@](=O)[C@@H](N)C(=O)NCCC(=O)O: 0.047

**C6H4ClNO2 (±0.02 eV)**

- O=C(O)c1cncc(Cl)c1: 0.000
- O=C(O)c1cccnc1Cl: 0.116
- O=C(O)c1ncccc1Cl: 0.119
- O=C(O)c1ccncc1Cl: 0.214
- O=[N+]([O-])c1ccc(Cl)cc1: 3.035
- O=NOc1ccc(Cl)cc1: 3.051
- O=[N+]([O-])c1cccc(Cl)c1: 3.061
- O=[N+]([O-])c1ccccc1Cl: 3.312

**C8H9FS (±0.02 eV)**

- Fc1cccc(CCS)c1: 0.000
- CSCc1cccc(F)c1: 0.078
- CSCc1ccccc1F: 0.085
- CSCc1ccc(F)cc1: 0.089
- FC[C@@H](S)c1ccccc1: 0.098
- FCSCc1ccccc1: 0.184
- Fc1ccc(C2CCC2)s1: 1.313
- C=C[C@@H](C#CC)S/C=C/F: 3.127
- C#CC[C@@H](C=C)S/C=C\F: 3.247

**C15H9N (±0.03 eV)**

- C#Cc1ccc2ccc3cccnc3c2c1: 0.000
- C#Cc1cc(-c2ccccc2)cc(C#C)n1: 2.401